Conformers (computed, gas phase, atoms numbered as in the SMILES, hydrogens last, ±0.1 kcal/mol)

CC(C)c1cscc1O

conformer,shape,energy above the lowest (kcal/mol)
1,C1-C2-C4-C5 118°; C7-C8-O9-H19 0°,0.00
2,C1-C2-C4-C5 62°; C7-C8-O9-H19 0°,0.48
3,C1-C2-C4-C5 62°; C7-C8-O9-H19 180°,1.44

19
CC(C)c1cscc1O conformer 1, 0.00 kcal/mol
C -0.321 1.970 0.119
C 0.217 0.728 0.829
C -0.808 0.175 1.819
C 0.658 -0.323 -0.153
C 1.941 -0.780 -0.269
S 2.123 -1.977 -1.477
C 0.458 -1.901 -1.874
C -0.190 -0.986 -1.095
O -1.521 -0.681 -1.153
H 0.422 2.381 -0.564
H -1.214 1.726 -0.453
H -0.580 2.738 0.848
H 1.108 1.019 1.392
H -1.074 0.937 2.552
H -1.714 -0.131 1.299
H -0.410 -0.689 2.350
H 2.793 -0.463 0.309
H 0.042 -2.525 -2.647
H -1.930 -1.218 -1.835

19
CC(C)c1cscc1O conformer 2, 0.48 kcal/mol
C 1.751 -0.815 -0.797
C 0.361 -0.188 -0.894
C 0.395 1.074 -1.753
C -0.199 0.101 0.474
C 0.342 0.958 1.393
S -0.561 1.034 2.842
C -1.708 -0.095 2.255
C -1.385 -0.500 0.991
O -2.075 -1.392 0.221
H 2.137 -1.049 -1.789
H 1.728 -1.731 -0.209
H 2.448 -0.126 -0.318
H -0.308 -0.908 -1.366
H -0.595 1.519 -1.837
H 0.758 0.846 -2.755
H 1.062 1.818 -1.314
H 1.233 1.554 1.287
H -2.544 -0.402 2.860
H -2.841 -1.697 0.710

19
CC(C)c1cscc1O conformer 3, 1.44 kcal/mol
C 1.496 0.667 -1.201
C 0.743 0.516 0.120
C 1.638 -0.102 1.192
C -0.525 -0.280 -0.060
C -0.567 -1.583 -0.481
S -2.158 -2.191 -0.581
C -2.827 -0.708 -0.057
C -1.846 0.211 0.182
O -2.143 1.471 0.612
H 0.870 1.134 -1.959
H 1.799 -0.312 -1.574
H 2.393 1.271 -1.067
H 0.478 1.524 0.459
H 2.530 0.506 1.348
H 1.110 -0.196 2.140
H 1.958 -1.099 0.887
H 0.265 -2.216 -0.739
H -3.888 -0.574 0.054
H -1.325 1.960 0.724

c1c(N[C@@H]2CCCCCSC2)ncc2c1CCS2

conformer,shape,energy above the lowest (kcal/mol)
1,C1-C2-N3-C4 -167°; C2-N3-C4-C5 -160°,0.00
2,C1-C2-N3-C4 165°; C2-N3-C4-C5 -69°,1.16
3,C1-C2-N3-C4 -168°; C2-N3-C4-C5 -167°,1.48
4,C1-C2-N3-C4 -165°; C2-N3-C4-C5 59°,1.50
5,C1-C2-N3-C4 -28°; C2-N3-C4-C5 -65°,2.04

CN1CC[C@@H](/C=C\c2nc(S(N)(=O)=O)ccc2OCCF)NC1

conformer,shape,energy above the lowest (kcal/mol)
1,C4-C5-C6-C7 -153°; C6-C7-C8-N9 -27°; N9-C10-S11-N12 49°; C10-S11-N12-H34 -64°; C16-C17-O18-C19 -16°; C1 on N2 equatorial; C6 on C5 axial; hydrogen bond N12-H···N22 2.17 Å; hydrogen bond N22-H···N9 2.19 Å,0.00
2,C4-C5-C6-C7 -88°; C6-C7-C8-N9 16°; N9-C10-S11-N12 60°; C10-S11-N12-H34 -110°; C16-C17-O18-C19 -18°; C1 on N2 equatorial; C6 on C5 equatorial,0.86
3,C4-C5-C6-C7 104°; C6-C7-C8-N9 -26°; N9-C10-S11-N12 58°; C10-S11-N12-H34 122°; C16-C17-O18-C19 0°; hydrogen bond N12-H···N2 1.90 Å; hydrogen bond N22-H···N9 1.99 Å,6.20
4,C4-C5-C6-C7 111°; C6-C7-C8-N9 -35°; N9-C10-S11-N12 -175°; C10-S11-N12-H34 -119°; C16-C17-O18-C19 18°; C1 on N2 axial; C6 on C5 equatorial; hydrogen bond N22-H···N9 2.05 Å,6.89
5,C4-C5-C6-C7 -83°; C6-C7-C8-N9 8°; N9-C10-S11-N12 62°; C10-S11-N12-H34 -114°; C16-C17-O18-C19 -2°,6.93